Enthalpies of isomers, computed (gas phase, 298.15 K)

C7H9NO4S2 (±3 kJ/mol):

isomer	enthalpy above the lowest of these (kJ/mol)
CS(=O)(=O)c1ccc(S(N)(=O)=O)cc1	5.9
CS(=O)(=O)c1ccccc1S(N)(=O)=O	0.0
CS(=O)(=O)c1cncc(S(C)(=O)=O)c1	56.0
CS(=O)(=O)c1ccnc(S(C)(=O)=O)c1	56.8
CS(=O)(=O)c1ccncc1S(C)(=O)=O	63.3
CS(=O)(=O)c1ccc(S(C)(=O)=O)nc1	54.3
NS(=O)(=O)CS(=O)(=O)c1ccccc1	9.0
CS(=O)(=O)c1cccc(S(C)(=O)=O)n1	49.6

C12H13Cl (±1 kJ/mol):

isomer	enthalpy above the lowest of these (kJ/mol)
Cc1ccc(/C(=C/Cl)C2CC2)cc1	0.0
Cc1ccc(/C(=C\Cl)C2CC2)cc1	0.2

C6H7ClO4 (±0.9 kJ/mol):

isomer	enthalpy above the lowest of these (kJ/mol)
COC(=O)[C@@H]1C[C@H](Cl)OC1=O	7.6
COC(=O)[C@@H]1C[C@@H](Cl)OC1=O	0.0

C4H9N3O (±0.8 kJ/mol):

isomer	enthalpy above the lowest of these (kJ/mol)
C/N=N/CNC(C)=O	0.0
C/N=N\CNC(C)=O	34.5